**Enthalpies of isomers of C19H18N2, computed (gas phase, 298.15 K, machine-learned potential, ±0.9 kcal/mol)**

isomer	enthalpy above the lowest of these (kcal/mol)
C(#Cc1cnccc1/C=C/[C@H]1CCCN1)c1ccccc1	58.9
c1cc(CC[C@H]2CCc3cc4ccncc4cc32)ccn1	0.0